Isomers (calculated, gas phase, 298.15 K):

C8H15NO (±0.8 kJ/mol):

isomer: enthalpy above the lowest of these (kJ/mol)
C=C[C@H](CN)O/C=C\CC: 0.0
C=C[C@H](CN)O/C=C/CC: 2.3

C6H9BF3NO3 (±1 kJ/mol):

O/N=C(/B(O)O)[C@H]1CC[C@@H]1C(F)(F)F: 0.0
O/N=C(\B(O)O)[C@H]1CC[C@@H]1C(F)(F)F: 0.7
O/N=C(\B(O)O)[C@H]1CC[C@H]1C(F)(F)F: 6.8
O/N=C(/B(O)O)[C@H]1CC[C@H]1C(F)(F)F: 8.7

C8H11BrO (±0.8 kJ/mol):

Br[C@H]1CCC=C[C@@H]1[C@@H]1CO1: 0.0
Br[C@H]1CCC=C[C@@H]1[C@H]1CO1: 2.0
Br[C@H]1CCC=C[C@H]1[C@@H]1CO1: 3.5
Br[C@H]1CCC=C[C@H]1[C@H]1CO1: 4.7

C9H14O3 (±2 kJ/mol):

CC/C(O)=C/C(=O)CCC(C)=O: 0.0
CC(=O)CC(=O)/C=C(\O)C(C)C: 6.9
CCCC(=O)/C=C(\O)CC(C)=O: 14.6
CC(=O)OCC(=O)CC1CCC1: 73.4
C=C(C)CC(=O)/C=C(\O)CCO: 77.4
COC(=O)CC(=O)CC1CCC1: 84.6
C=CCCC(=O)/C=C(\O)CCO: 90.9
C=C(C)/C(O)=C/C(=O)CCOC: 116.3
CC(C)/C(O)=C/C(=O)C[C@H]1CO1: 129.3
CC(C)CC(=O)/C=C(\O)[C@H]1CO1: 133.5
COCC(=O)/C=C(\O)C1CCC1: 157.3
COC/C(O)=C/C(=O)CC1CC1: 170.6